Reaction enthalpies from bond strengths, calculated (gas phase, 298.15 K, bond dissociation enthalpies in kJ/mol, ±1.9 kJ/mol):

O=C(CCCl)OO + methane, C → CC(=O)CCCl + hydrogen peroxide, OO: ΔH 61 kJ/mol
  broken: C-O in O=C(CCCl)OO 344, C-H in methane, C 438
  formed: C-C in CC(=O)CCCl 357, O-H in hydrogen peroxide, OO 364